Geometry, calculated (gas phase, Å, at the energy minimum):

O=CCO/C=C\c1ccccc1, C10H10O2

Rotational constants (GHz): 2.606, 0.387, 0.362

22
O=CCO/C=C\c1ccccc1 C10H10O2
O -3.478 2.561 2.524
C -2.721 1.894 1.867
C -2.249 0.523 2.309
O -1.233 0.023 1.465
C -0.012 0.596 1.668
C 1.022 0.468 0.826
C 1.099 -0.231 -0.455
C 0.045 -0.973 -1.007
C 0.198 -1.606 -2.234
C 1.396 -1.517 -2.935
C 2.450 -0.788 -2.396
C 2.300 -0.153 -1.171
H -2.332 2.232 0.890
H -1.924 0.570 3.351
H -3.086 -0.169 2.241
H 0.090 1.154 2.591
H 1.928 0.961 1.154
H -0.887 -1.057 -0.472
H -0.625 -2.174 -2.644
H 1.507 -2.013 -3.889
H 3.388 -0.713 -2.929
H 3.123 0.413 -0.756

N#CCOC(=S)Cc1ccc(C(F)(F)F)cc1, C11H8F3NOS

Rotational constants (GHz): 0.705, 0.192, 0.167

25
N#CCOC(=S)Cc1ccc(C(F)(F)F)cc1 C11H8F3NOS
N -3.171 2.520 3.172
C -3.233 1.983 2.151
C -3.349 1.289 0.869
O -2.144 1.543 0.152
C -2.027 0.973 -1.056
S -3.165 0.069 -1.780
C -0.658 1.261 -1.612
C 0.360 0.356 -0.959
C 0.977 0.727 0.234
C 1.886 -0.122 0.851
C 2.178 -1.353 0.273
C 3.199 -2.250 0.907
F 4.434 -1.992 0.450
F 2.955 -3.540 0.656
F 3.239 -2.101 2.235
C 1.567 -1.735 -0.916
C 0.658 -0.881 -1.526
H -3.476 0.219 1.024
H -4.208 1.659 0.310
H -0.682 1.095 -2.685
H -0.414 2.304 -1.412
H 0.742 1.681 0.685
H 2.362 0.167 1.776
H 1.796 -2.694 -1.357
H 0.172 -1.179 -2.445

N#C/C=C/c1cccc(CCl)c1, C10H8ClN

Rotational constants (GHz): 1.415, 0.369, 0.304

20
N#C/C=C/c1cccc(CCl)c1 C10H8ClN
N 3.593 -3.513 2.051
C 2.770 -2.755 1.747
C 1.752 -1.823 1.388
C 1.626 -1.383 0.125
C 0.625 -0.435 -0.363
C 0.684 -0.038 -1.700
C -0.241 0.863 -2.215
C -1.237 1.375 -1.397
C -1.316 0.985 -0.059
C -2.383 1.544 0.825
Cl -1.875 3.115 1.532
C -0.388 0.086 0.448
H 1.101 -1.496 2.186
H 2.326 -1.753 -0.614
H 1.460 -0.439 -2.337
H -0.184 1.161 -3.251
H -1.956 2.081 -1.790
H -3.297 1.742 0.274
H -2.598 0.888 1.662
H -0.461 -0.207 1.488

Cn1ccc(NC[C@@H]2CCCCO[C@@H]3CSCC[C@@H]23)n1, C15H25N3OS

Rotational constants (GHz): 0.466, 0.162, 0.139

45
Cn1ccc(NC[C@@H]2CCCCO[C@@H]3CSCC[C@@H]23)n1 C15H25N3OS
C -5.822 0.885 -2.000
N -4.576 0.165 -1.968
C -4.372 -1.157 -2.097
C -3.017 -1.381 -1.959
C -2.478 -0.094 -1.746
N -1.144 0.263 -1.607
C -0.279 -0.703 -0.938
C 1.132 -0.140 -0.791
C 2.169 -1.270 -0.631
C 1.887 -2.451 0.318
C 2.303 -2.285 1.781
C 1.268 -1.576 2.644
O 0.668 -0.470 1.997
C 1.582 0.552 1.634
C 1.519 1.672 2.661
S 2.744 2.953 2.329
C 2.222 3.326 0.642
C 2.194 2.095 -0.251
C 1.220 1.016 0.232
N -3.426 0.841 -1.739
H -6.619 0.185 -2.235
H -6.016 1.345 -1.033
H -5.782 1.660 -2.761
H -5.189 -1.834 -2.275
H -2.503 -2.323 -2.016
H -1.079 1.191 -1.214
H -0.677 -1.000 0.036
H -0.234 -1.594 -1.568
H 1.353 0.314 -1.762
H 3.146 -0.841 -0.386
H 2.284 -1.699 -1.629
H 2.445 -3.301 -0.079
H 0.833 -2.733 0.268
H 3.269 -1.777 1.826
H 2.465 -3.269 2.227
H 1.711 -1.274 3.601
H 0.442 -2.253 2.859
H 2.604 0.164 1.623
H 1.739 1.282 3.654
H 0.516 2.103 2.678
H 1.236 3.795 0.674
H 2.931 4.063 0.268
H 1.903 2.400 -1.259
H 3.201 1.674 -0.319
H 0.228 1.480 0.313